# Vibrations (calculated, isolated molecules, harmonic)

## CO[C@H]1COC(=O)[C@@H]1c1ccccc1, C11H12O3

Vibrational wavenumbers, cm⁻¹: 36, 44, 74, 96, 140, 182, 186, 236, 268, 300, 398, 409, 444, 468, 515, 574, 623, 628, 667, 708, 712, 763, 856, 863, 901, 938, 945, 986, 1006, 1019, 1023, 1051, 1086, 1094, 1106, 1124, 1160, 1174, 1183, 1186, 1203, 1209, 1224, 1231, 1267, 1299, 1338, 1356, 1368, 1387, 1422, 1486, 1490, 1502, 1517, 1529, 1536, 1634, 1656, 1854, 3000, 3015, 3039, 3068, 3086, 3150, 3152, 3169, 3173, 3188, 3198, 3210
Zero-point energy: 133.1 kcal/mol
Entropy at 298.15 K (vibrations below 60 cm^-1 counted as 60): 462.4 J/(mol K)
Rotational constants (GHz): 1.049, 0.556, 0.422

## O=C(Oc1nc[nH]n1)[C@]12N[C@H]1CCC[C@H]1CCC[C@@H]12, C13H18N4O2

Vibrational wavenumbers, cm⁻¹: 28, 35, 59, 63, 95, 116, 128, 181, 205, 223, 278, 295, 311, 340, 362, 391, 404, 445, 489, 509, 532, 542, 543, 606, 680, 692, 725, 741, 765, 785, 824, 852, 869, 874, 884, 903, 911, 925, 940, 963, 976, 993, 1004, 1019, 1028, 1044, 1060, 1074, 1105, 1109, 1112, 1140, 1142, 1151, 1186, 1191, 1198, 1223, 1241, 1250, 1274, 1277, 1291, 1300, 1308, 1327, 1336, 1345, 1350, 1363, 1368, 1375, 1379, 1388, 1397, 1418, 1469, 1489, 1491, 1493, 1495, 1498, 1501, 1502, 1517, 1568, 1806, 3001, 3018, 3034, 3040, 3044, 3048, 3050, 3058, 3067, 3071, 3090, 3091, 3103, 3113, 3134, 3274, 3489, 3679
Zero-point energy: 196.6 kcal/mol
Entropy at 298.15 K (vibrations below 60 cm^-1 counted as 60): 533.4 J/(mol K)
Rotational constants (GHz): 0.619, 0.270, 0.236

## O=C(Oc1nc[nH]n1)[C@]12N[C@H]1CCC[C@@H]1CCC[C@H]12, C13H18N4O2

Vibrational wavenumbers, cm⁻¹: 29, 35, 54, 58, 76, 94, 135, 148, 160, 214, 243, 290, 298, 342, 361, 384, 426, 441, 471, 494, 537, 541, 603, 615, 680, 700, 721, 740, 768, 775, 806, 838, 857, 870, 877, 904, 911, 929, 949, 968, 974, 988, 994, 1022, 1040, 1047, 1058, 1086, 1103, 1110, 1127, 1141, 1155, 1169, 1187, 1204, 1210, 1218, 1239, 1261, 1273, 1290, 1290, 1300, 1311, 1322, 1330, 1331, 1344, 1354, 1367, 1379, 1396, 1409, 1414, 1428, 1473, 1483, 1490, 1491, 1493, 1496, 1500, 1502, 1523, 1567, 1810, 3002, 3016, 3020, 3025, 3034, 3036, 3041, 3054, 3062, 3064, 3086, 3088, 3104, 3119, 3120, 3274, 3490, 3682
Zero-point energy: 196.4 kcal/mol
Entropy at 298.15 K (vibrations below 60 cm^-1 counted as 60): 542.3 J/(mol K)
Rotational constants (GHz): 0.726, 0.239, 0.200

## O=C(Oc1nc[nH]n1)[C@]12N[C@H]1CCC[C@@H]1CCC[C@@H]12, C13H18N4O2

Vibrational wavenumbers, cm⁻¹: 24, 41, 59, 73, 92, 124, 150, 175, 181, 219, 257, 296, 333, 337, 358, 386, 408, 453, 465, 501, 544, 562, 619, 669, 681, 706, 725, 749, 763, 788, 810, 834, 847, 864, 870, 903, 911, 921, 943, 958, 980, 982, 993, 1019, 1025, 1037, 1055, 1068, 1080, 1110, 1115, 1145, 1154, 1176, 1187, 1206, 1212, 1214, 1233, 1242, 1273, 1282, 1289, 1300, 1303, 1307, 1329, 1339, 1345, 1364, 1367, 1376, 1397, 1408, 1421, 1435, 1470, 1485, 1489, 1491, 1492, 1497, 1498, 1510, 1526, 1568, 1800, 3004, 3015, 3023, 3038, 3046, 3052, 3055, 3063, 3066, 3078, 3090, 3093, 3109, 3136, 3140, 3274, 3491, 3679
Zero-point energy: 196.8 kcal/mol
Entropy at 298.15 K (vibrations below 60 cm^-1 counted as 60): 531.8 J/(mol K)
Rotational constants (GHz): 0.783, 0.232, 0.198

## CC(=O)CC(=O)CCC(=O)c1ccc(C)cc1, C14H16O3

Vibrational wavenumbers, cm⁻¹: 26, 29, 32, 40, 54, 82, 98, 107, 122, 143, 167, 235, 270, 281, 303, 357, 363, 402, 411, 460, 471, 489, 512, 558, 591, 607, 642, 647, 718, 742, 786, 809, 823, 832, 860, 914, 938, 968, 982, 992, 1002, 1008, 1025, 1040, 1046, 1064, 1079, 1119, 1132, 1186, 1200, 1202, 1234, 1243, 1268, 1273, 1289, 1331, 1338, 1389, 1399, 1410, 1418, 1439, 1451, 1463, 1466, 1475, 1484, 1495, 1501, 1551, 1619, 1660, 1731, 1760, 1786, 3041, 3043, 3045, 3054, 3068, 3097, 3108, 3109, 3120, 3131, 3141, 3171, 3175, 3177, 3202, 3208
Zero-point energy: 169.2 kcal/mol
Entropy at 298.15 K (vibrations below 60 cm^-1 counted as 60): 566.9 J/(mol K)
Rotational constants (GHz): 1.135, 0.210, 0.193

## C#CC[C@H]1COC(=O)[C@@H]1C(F)(F)F, C8H7F3O2

Vibrational wavenumbers, cm⁻¹: 40, 58, 77, 117, 152, 187, 196, 247, 322, 336, 354, 380, 461, 522, 561, 585, 626, 640, 655, 670, 704, 739, 861, 882, 927, 937, 960, 1058, 1085, 1103, 1134, 1160, 1200, 1209, 1243, 1257, 1275, 1297, 1337, 1355, 1379, 1412, 1436, 1485, 1532, 1863, 2177, 3052, 3063, 3067, 3077, 3106, 3140, 3460
Zero-point energy: 88.9 kcal/mol
Entropy at 298.15 K (vibrations below 60 cm^-1 counted as 60): 452.0 J/(mol K)
Rotational constants (GHz): 1.021, 0.725, 0.545